A relaxed molecule: calculated positions (Å); atoms in the order of the SMILES, hydrogens last

27
C11H12O2S2
C 2.766 1.892 0.337
C 1.468 1.944 0.634
C 0.411 1.279 -0.189
S -0.381 -0.089 0.751
C 1.000 -1.139 0.989
C 0.905 -2.468 1.097
C -0.371 -3.233 0.977
C -0.170 -4.611 0.407
O 0.885 -5.140 0.178
O -1.353 -5.221 0.187
C -0.678 2.212 -0.614
C -1.030 2.535 -1.895
C -2.102 3.468 -1.955
C -2.544 3.829 -0.717
S -1.668 3.041 0.526
H 3.503 2.382 0.956
H 3.118 1.360 -0.537
H 1.123 2.474 1.514
H 0.854 0.846 -1.086
H 1.955 -0.641 1.102
H 1.804 -3.039 1.292
H -0.855 -3.364 1.949
H -1.095 -2.700 0.358
H -1.144 -6.096 -0.161
H -0.534 2.121 -2.760
H -2.524 3.848 -2.873
H -3.339 4.509 -0.465

SMILES: C=C[C@@H](S/C=C\CC(=O)O)c1cccs1